Reaction enthalpies from bond strengths (calculated, gas phase, 298.15 K, bond dissociation enthalpies in kcal/mol, ±0.6 kcal/mol):

CC(=O)c1cc(Cc2ccccc2)[nH]n1 + C → Cc1ccccc1 + CC(=O)c1cc(C)[nH]n1: ΔH 2.9 kcal/mol
  broken: C-C in CC(=O)c1cc(Cc2ccccc2)[nH]n1 91.6, C-H in C 104.7
  formed: C-C in Cc1ccccc1 103.0, C-H in CC(=O)c1cc(C)[nH]n1 90.4

C=CCC(C#N)(OC)OC + OO → N#CO + C=CCC(O)(OC)OC: ΔH -58.7 kcal/mol
  broken: C-C in C=CCC(C#N)(OC)OC 112.4, O-O in OO 50.1
  formed: C-O in N#CO 117.6, C-O in C=CCC(O)(OC)OC 103.6